Enthalpies of isomers of C9H16NOP (computed, isolated molecules, 298.15 K, machine-learned potential, ±0.5 kcal/mol)

isomer: enthalpy above the lowest of these (kcal/mol)
CC(=O)N/C=C\[C@@H]1C[C@H]1P(C)C: 0.0
C#C[C@@H]1COC[C@@H](N)[C@@H]1P(C)C: 33.7
CP(C)[C@@](O)(C#N)CC1CCC1: 10.7
C[P@@](CC(C)(C)C)c1ccno1: 13.3
CC[P@@](C)[C@H]1C[C@@H]2N[C@@]21C(C)=O: 25.7
C=C[C@@H](N/C=C/P(C)C)C(C)=O: 10.3